One bond to hydrogen stretched or pressed: calculated positions (Å) and forces (eV/Å, ±0.009); atoms in the order of the SMILES, hydrogens last

molecule                       bond    relaxed length (Å)  length (Å)  force on H, away from its neighbour (eV/Å)  energy above the relaxed shape (eV)
C=CNC(=O)NBr                   N6–H12  1.011               0.930       4.616                                       0.170
C=C(C)[C@@H](O)Cc1ccc(C#N)cc1  C6–H22  1.089               1.002       3.724                                       0.150

**C=CNC(=O)NBr**

atom  x (Å)   y (Å)   z (Å)   Fx (eV/Å)  Fy (eV/Å)  Fz (eV/Å)
C1    2.049   -1.198  -0.252  -0.004     -0.003     0.002
C2    1.128   -0.294  -0.581  0.027      -0.016     -0.003
N3    0.001   -0.023  0.193   -0.036     0.008      -0.010
C4    -0.923  0.896   -0.195  0.114      -0.031     0.099
O5    -0.859  1.561   -1.207  -0.030     0.004      -0.004
N6    -1.968  1.140   0.713   3.534      -1.892     2.135
Br7   -2.597  -0.257  1.786   0.014      0.054      -0.026
H8    2.898   -1.356  -0.896  -0.004     0.005      0.003
H9    1.976   -1.788  0.651   0.001      0.004      -0.003
H10   1.182   0.306   -1.477  -0.003     0.001      -0.006
H11   -0.142  -0.529  1.050   0.006      0.003      -0.010
H12   -2.687  1.512   0.255   -3.621     1.861      -2.178

**C=C(C)[C@@H](O)Cc1ccc(C#N)cc1**

atom  x (Å)   y (Å)   z (Å)   Fx (eV/Å)  Fy (eV/Å)  Fz (eV/Å)
C1    -0.658  -2.055  -1.026  0.010      0.009      0.002
C2    -0.298  -2.037  0.258   0.007      0.008      -0.018
C3    -1.245  -2.388  1.366   -0.006     0.012      0.019
C4    1.092   -1.644  0.693   0.070      -0.006     -0.049
O5    2.031   -1.628  -0.368  0.000      0.011      0.000
C6    1.138   -0.253  1.337   1.771      0.121      -2.993
C7    0.581   0.832   0.460   0.057      0.011      -0.078
C8    -0.677  1.374   0.717   0.010      -0.015     0.016
C9    -1.219  2.353   -0.104  0.009      0.010      -0.013
C10   -0.493  2.803   -1.207  0.013      -0.004     -0.009
C11   -1.043  3.813   -2.065  0.003      -0.016     0.018
N12   -1.489  4.626   -2.758  -0.001     0.005      -0.003
C13   0.772   2.274   -1.474  -0.021     0.021      -0.007
C14   1.301   1.298   -0.643  -0.027     0.005      0.007
H15   -1.660  -2.341  -1.315  -0.005     -0.004     -0.002
H16   0.029   -1.765  -1.808  -0.007     -0.003     0.004
H17   -2.202  -2.718  0.970   -0.005     0.000      0.003
H18   -1.427  -1.530  2.017   0.007      -0.005     -0.007
H19   -0.837  -3.182  1.994   0.001      -0.003     -0.004
H20   1.418   -2.360  1.459   -0.005     -0.001     0.003
H21   1.948   -2.455  -0.847  -0.005     -0.031     -0.014
H22   0.631   -0.283  2.201   -1.902     -0.107     3.200
H23   2.182   -0.047  1.578   0.025      -0.006     -0.075
H24   -1.242  1.029   1.573   -0.007     -0.003     -0.005
H25   -2.194  2.771   0.101   -0.004     -0.006     0.005
H26   1.329   2.631   -2.328  0.003      0.000      0.002
H27   2.274   0.881   -0.854  0.013      -0.004     -0.002